# Proton affinities (calculated, isolated molecules, 298.15 K, machine-learned potential, ±0.5 kcal/mol)

## C#CC1CCOCC1

| ion formed | atom | proton affinity (kcal/mol) |
| --- | --- | --- |
| C#CC1CC[OH+]CC1 | O | 195.5 |

## C1CC(C2CC2)CCO1

| ion formed | atom | proton affinity (kcal/mol) |
| --- | --- | --- |
| C1CC(C2CC2)CC[OH+]1 | O | 198.0 |

## CN(C)C1CCOCC1

| ion formed | atom | proton affinity (kcal/mol) |
| --- | --- | --- |
| C[NH+](C)C1CCOCC1 | N | 230.0 |

## COC1CCOCC1

| ion formed | atom | proton affinity (kcal/mol) |
| --- | --- | --- |
| COC1CC[OH+]CC1 | O | 202.3 |
| C[OH+]C1CCOCC1 | O | 195.8 |

## ClC1CCOCC1

| ion formed | atom | proton affinity (kcal/mol) |
| --- | --- | --- |
| ClC1CC[OH+]CC1 | O | 193.7 |

## N#CC1CCOCC1

| ion formed | atom | proton affinity (kcal/mol) |
| --- | --- | --- |
| [NH+]#CC1CCOCC1 | N | 191.1 |
| N#CC1CC[OH+]CC1 | O | 188.8 |

## O=C(O)C1CCOCC1

| ion formed | atom | proton affinity (kcal/mol) |
| --- | --- | --- |
| OC(=[OH+])C1CCOCC1 | O | 192.9 |

## OCC1CCOCC1

| ion formed | atom | proton affinity (kcal/mol) |
| --- | --- | --- |
| OCC1CC[OH+]CC1 | O | 208.5 |